Enthalpies of isomers (computed, gas phase, 298.15 K)

**C7H10O3 (±0.8 kJ/mol)**

isomer: relative enthalpy (kJ/mol)
CC[C@H](C=O)/C=C/C(=O)O: 0.0
CC[C@H](C=O)/C=C\C(=O)O: 1.7

**C14H11NOS (±1.1 kJ/mol)**

C=C/C=C(\C(=O)c1cccs1)c1ccncc1: 0.0
C=C/C=C(/C(=O)c1cccs1)c1ccncc1: 0.2

**C11H7F3N2 (±3 kJ/mol)**

N#Cc1ccc(C[C@H](C#N)C(F)(F)F)cc1: 0.0
N#CC(C#N)Cc1ccc(C(F)(F)F)cc1: 23.4
N#Cc1ccc(/C=C/C=N/C(F)(F)F)cc1: 45.1

**C7H12O2 (±0.8 kJ/mol)**

CC(=O)C[C@H]1C[C@@H]1CO: 0.0
CC(=O)C[C@H]1C[C@H]1CO: 5.4